Reaction enthalpies from bond strengths (calculated, gas phase, 298.15 K, bond dissociation enthalpies in kcal/mol, machine-learned potential, ±0.6 kcal/mol)

CC(=O)NN1CCN(NC(C)=O)CC1 + water, O -> methanol, CO + CC(=O)NN1CCN(NC=O)CC1; broken C-C in CC(=O)NN1CCN(NC(C)=O)CC1 89.6, O-H in water, O 118.6; formed C-O in methanol, CO 91.8, C-H in CC(=O)NN1CCN(NC=O)CC1 95.5; ΔH 208.2 - 187.3 = 20.9 kcal/mol